Calculated bonds broken and formed (gas phase, 298.15 K, bond dissociation enthalpies in kJ/mol, machine-learned potential, ±1.9 kJ/mol)

O=CC1CCN(Cl)C1 + hydrogen ([H][H]) → formaldehyde (C=O) + ClN1CCCC1
Broken: C-C in O=CC1CCN(Cl)C1 337, H-H in hydrogen ([H][H]) 435
Formed: C-H in formaldehyde (C=O) 368, C-H in ClN1CCCC1 410
ΔH = 772 - 778 = -6 kJ/mol